Isomers, computed (gas phase, 298.15 K, from a machine-learned potential, ±1 kJ/mol)

**C10H11N**

isomer,enthalpy above the lowest of these (kJ/mol)
C(=C\C1CC1)/c1ccncc1,0
C(=C/C1CC1)/c1ccncc1,2

**C11H12N2O2**

isomer,enthalpy above the lowest of these (kJ/mol)
N#Cc1ccc(C/C(CCO)=N\O)cc1,0
N#Cc1ccc(C/C(CCO)=N/O)cc1,3

**C5H8O3**

isomer,enthalpy above the lowest of these (kJ/mol)
CC(=O)O[C@H]1O[C@@H]1C,0
CC(=O)O[C@H]1O[C@H]1C,1

**C10H18N4O3**

isomer,enthalpy above the lowest of these (kJ/mol)
C#CCN(C)[C@H]1N[C@H](N)C[C@H](C(=O)O)[C@@H]1NO,0
C#CCN(C)[C@H]1N[C@@H](N)C[C@H](C(=O)O)[C@H]1NO,2
C#CCN(C)[C@H]1N[C@H](N)C[C@@H](C(=O)O)[C@H]1NO,19
C#CCN(C)[C@H]1N[C@H](N)C[C@H](C(=O)O)[C@H]1NO,22

**C5H11ClSi**

isomer,enthalpy above the lowest of these (kJ/mol)
[SiH3][C@H]1CC[C@H](Cl)C1,0
[SiH3][C@H]1CC[C@@H](Cl)C1,3

**C11H15N3S**

isomer,enthalpy above the lowest of these (kJ/mol)
NNc1cncc2c1C[C@H]1CCS[C@@H]1C2,0
NNc1cncc2c1C[C@H]1CCS[C@H]1C2,7